Bond lengths and angles (computed, gas phase, atoms numbered as in the SMILES, hydrogens last)

**Nc1ccc(CNC(=O)CC2CC2)cc1**

bond	length (Å)
N1-C2	1.398
C2:C3	1.398
C3:C4	1.386
C4:C5	1.397
C5-C6	1.505
C6-N7	1.454
N7-C8	1.357
C8=O9	1.221
C8-C10	1.519
C10-C11	1.504
C11-C12	1.509
C12-C13	1.503
C5:C14	1.391
C14:C15	1.390
C15:C2	1.394
C13-C11	1.500
N1-H16	1.006
N1-H17	1.006
C3-H18	1.083
C4-H19	1.083
C6-H20	1.090
C6-H21	1.088
N7-H22	1.005
C10-H23	1.090
C10-H24	1.093
C11-H25	1.082
C12-H26	1.081
C12-H27	1.080
C13-H28	1.079
C13-H29	1.080
C14-H30	1.083
C15-H31	1.082

angle	value (degrees)
N1-C2-C3	120.4
N1-C2-C15	120.8
C3-C2-C15	118.7
C2-C3-C4	120.6
C3-C4-C5	120.9
C4-C5-C6	120.3
C4-C5-C14	118.3
C6-C5-C14	121.4
C5-C6-N7	112.5
C6-N7-C8	121.4
N7-C8-O9	123.1
N7-C8-C10	116.0
O9-C8-C10	120.9
C8-C10-C11	116.9

**Nc1ccc(CNC(=O)CC=O)cc1**

bond	length (Å)
N1-C2	1.398
C2:C3	1.394
C3:C4	1.390
C4:C5	1.391
C5-C6	1.505
C6-N7	1.456
N7-C8	1.346
C8=O9	1.222
C8-C10	1.522
C10-C11	1.503
C11=O12	1.209
C5:C13	1.397
C13:C14	1.386
C14:C2	1.398
N1-H15	1.006
N1-H16	1.006
C3-H17	1.082
C4-H18	1.083
C6-H19	1.088
C6-H20	1.089
N7-H21	1.010
C10-H22	1.091
C10-H23	1.095
C11-H24	1.103
C13-H25	1.082
C14-H26	1.083

angle	value (degrees)
N1-C2-C3	120.7
N1-C2-C14	120.5
C3-C2-C14	118.7
C2-C3-C4	120.3
C3-C4-C5	121.3
C4-C5-C6	121.2
C4-C5-C13	118.3
C6-C5-C13	120.5
C5-C6-N7	113.1
C6-N7-C8	121.2
N7-C8-O9	124.2
N7-C8-C10	116.8
O9-C8-C10	118.9
C8-C10-C11	121.2

**O=C(CB(O)O)NCCCl**

bond	length (Å)
O1=C2	1.231
C2-C3	1.503
C3-B4	1.588
B4-O5	1.362
B4-O6	1.351
C2-N7	1.352
N7-C8	1.445
C8-C9	1.514
C9-Cl10	1.788
C3-H11	1.095
C3-H12	1.089
O5-H13	0.960
O6-H14	0.972
N7-H15	1.004
C8-H16	1.089
C8-H17	1.088
C9-H18	1.086
C9-H19	1.085

angle	value (degrees)
O1-C2-C3	122.3
O1-C2-N7	121.0
C3-C2-N7	116.7
C2-C3-B4	113.4
C3-B4-O5	117.3
C3-B4-O6	122.2
O5-B4-O6	120.5
C2-N7-C8	121.0
N7-C8-C9	112.8
C8-C9-Cl10	110.6

**O=C(CB(O)O)NCO**

bond	length (Å)
O1=C2	1.233
C2-C3	1.501
C3-B4	1.589
B4-O5	1.361
B4-O6	1.351
C2-N7	1.351
N7-C8	1.447
C8-O9	1.401
C3-H10	1.095
C3-H11	1.089
O5-H12	0.960
O6-H13	0.971
N7-H14	1.003
C8-H15	1.089
C8-H16	1.085
O9-H17	0.962

angle	value (degrees)
O1-C2-C3	122.2
O1-C2-N7	120.2
C3-C2-N7	117.6
C2-C3-B4	113.0
C3-B4-O5	117.3
C3-B4-O6	122.0
O5-B4-O6	120.6
C2-N7-C8	119.2
N7-C8-O9	113.0

**O=C(CB(O)O)NCc1ccc(F)cc1**

bond	length (Å)
O1=C2	1.232
C2-C3	1.505
C3-B4	1.589
B4-O5	1.362
B4-O6	1.351
C2-N7	1.351
N7-C8	1.455
C8-C9	1.507
C9:C10	1.392
C10:C11	1.392
C11:C12	1.381
C12-F13	1.343
C12:C14	1.384
C14:C15	1.388
C15:C9	1.397
C3-H16	1.089
C3-H17	1.095
O5-H18	0.960
O6-H19	0.972
N7-H20	1.004
C8-H21	1.087
C8-H22	1.089
C10-H23	1.083
C11-H24	1.080
C14-H25	1.080
C15-H26	1.082

angle	value (degrees)
O1-C2-C3	121.9
O1-C2-N7	121.6
C3-C2-N7	116.5
C2-C3-B4	112.9
C3-B4-O5	117.5
C3-B4-O6	121.9
O5-B4-O6	120.6
C2-N7-C8	122.2
N7-C8-C9	112.8
C8-C9-C10	120.8
C8-C9-C15	120.1
C10-C9-C15	119.1
C9-C10-C11	121.0
C10-C11-C12	118.2

**O=C(CB(O)O)NCc1ccc([N+](=O)[O-])cc1**

bond	length (Å)
O1=C2	1.231
C2-C3	1.503
C3-B4	1.590
B4-O5	1.351
B4-O6	1.361
C2-N7	1.352
N7-C8	1.451
C8-C9	1.508
C9:C10	1.398
C10:C11	1.386
C11:C12	1.388
C12-N13	1.469
N13=O14	1.222
N13-O15	1.222
C12:C16	1.384
C16:C17	1.390
C17:C9	1.392
C3-H18	1.089
C3-H19	1.095
O5-H20	0.971
O6-H21	0.960
N7-H22	1.004
C8-H23	1.089
C8-H24	1.089
C10-H25	1.082
C11-H26	1.078
C16-H27	1.078
C17-H28	1.082

angle	value (degrees)
O1-C2-C3	121.9
O1-C2-N7	121.4
C3-C2-N7	116.7
C2-C3-B4	112.8
C3-B4-O5	122.0
C3-B4-O6	117.3
O5-B4-O6	120.6
C2-N7-C8	122.2
N7-C8-C9	113.3
C8-C9-C10	120.0
C8-C9-C17	120.6
C10-C9-C17	119.5
C9-C10-C11	120.5
C10-C11-C12	118.6